Bond strengths (computed, isolated molecules, 298.15 K, ±2 kJ/mol)

CN(C)CNCCO:

bond: radicals formed, bond dissociation enthalpy (kJ/mol)
O-H: CN(C)CNCC[O] + hydrogen atom ([H]), 449.7
C-O: [CH2]CNCN(C)C + hydroxyl radical ([OH]), 412.3
N-H: CN(C)C[N]CCO + hydrogen atom ([H]), 411.2
C-H: [CH2]N(C)CNCCO + hydrogen atom ([H]), 396.9
C-H: CN(C)[CH]NCCO + hydrogen atom ([H]), 394.1
C-H: CN(C)CN[CH]CO + hydrogen atom ([H]), 391.3
C-H: CN(C)CNC[CH]O + hydrogen atom ([H]), 388.8
C-N: CN(C)C[NH] + [CH2]CO, 366.6
C-C: [CH2]NCN(C)C + [CH2]O, 349.6
C-N: methyl radical ([CH3]) + C[N]CNCCO, 335.8
C-N: [CH2]N(C)C + [NH]CCO, 333.0
C-N: C[N]C + [CH2]NCCO, 322.2

C=CCN=CCS:

C-H: [CH]=CCN=CCS + hydrogen atom ([H]), 465.4
C-H: C=[C]CN=CCS + hydrogen atom ([H]), 455.5
C-H: C=CCN=[C]CS + hydrogen atom ([H]), 413.2
C-C: vinyl radical ([CH]=C) + [CH2]N=CCS, 369.0
S-H: C=CCN=CC[S] + hydrogen atom ([H]), 367.1
C-H: C=CCN=C[CH]S + hydrogen atom ([H]), 355.0
C-C: [CH]=NCC=C + [CH2]S, 352.8
C-H: C=C[CH]N=CCS + hydrogen atom ([H]), 327.5
C-S: [CH2]C=NCC=C + sulfanyl radical ([SH]), 267.6
C-N: allyl radical ([CH2]C=C) + [N]=CCS, 256.0

C#CC1CN(C=O)CCO1:

C-H: [C]#CC1CN(C=O)CCO1 + hydrogen atom ([H]), 557.4
C-C: [C]#C + O=CN1C[CH]OCC1, 506.0
C-H: C#CC1CN(C=O)C[CH]O1 + hydrogen atom ([H]), 411.5
C-H: C#CC1[CH]N(C=O)CCO1 + hydrogen atom ([H]), 397.8
C-H: C#CC1CN(C=O)[CH]CO1 + hydrogen atom ([H]), 397.5
C-H: C#CC1CN([C]=O)CCO1 + hydrogen atom ([H]), 397.2
C-N: C#CC1C[N]CCO1 + formyl radical ([CH]=O), 393.8
C-H: C#C[C]1CN(C=O)CCO1 + hydrogen atom ([H]), 366.1

CP(CNC(=O)C1CCCCCC1)c1[nH]ncc1F:

C-F: CP(CNC(=O)C1CCCCCC1)c1[c]cn[nH]1 + fluorine atom ([F]), 532.6
C-H: CP(CNC(=O)C1CCCCCC1)c1[nH]n[c]c1F + hydrogen atom ([H]), 495.5
N-H: CP(C[N]C(=O)C1CCCCCC1)c1[nH]ncc1F + hydrogen atom ([H]), 441.1
N-H: CP(CNC(=O)C1CCCCCC1)C1=C(F)C=N[N]1 + hydrogen atom ([H]), 438.7
C-P: C[P]CNC(=O)C1CCCCCC1 + Fc1[c][nH]nc1, 422.8
C-H: CP(CNC(=O)C1[CH]CCCCC1)c1[nH]ncc1F + hydrogen atom ([H]), 411.9
C-H: [CH2]P(CNC(=O)C1CCCCCC1)c1[nH]ncc1F + hydrogen atom ([H]), 408.9
C-H: CP(CNC(=O)C1CC[CH]CCC1)c1[nH]ncc1F + hydrogen atom ([H]), 405.0
C-H: CP(CNC(=O)C1C[CH]CCCC1)c1[nH]ncc1F + hydrogen atom ([H]), 400.0
C-N: CP(C[NH])c1[nH]ncc1F + O=[C]C1CCCCCC1, 396.7
C-N: [CH2]P(C)c1[nH]ncc1F + [NH]C(=O)C1CCCCCC1, 391.2
C-H: CP([CH]NC(=O)C1CCCCCC1)c1[nH]ncc1F + hydrogen atom ([H]), 390.8
C-H: CP(CNC(=O)[C]1CCCCCC1)c1[nH]ncc1F + hydrogen atom ([H]), 366.5
C-C: CP(CN[C]=O)c1[nH]ncc1F + [CH]1CCCCCC1, 360.6
C-P: methyl radical ([CH3]) + O=C(NC[P]c1[nH]ncc1F)C1CCCCCC1, 289.4
C-P: C[P]c1[nH]ncc1F + [CH2]NC(=O)C1CCCCCC1, 272.6

C#CCC=CNC(C)=O:

C-H: [C]#CCC=CNC(C)=O + hydrogen atom ([H]), 557.1
C-H: C#CCC=[C]NC(C)=O + hydrogen atom ([H]), 467.9
C-H: C#CC[C]=CNC(C)=O + hydrogen atom ([H]), 466.9
C-N: [CH]=CCC#C + CC([NH])=O, 464.3
C-C: [C]#C + [CH2]C=CNC(C)=O, 451.1
C-H: C#CCC=CNC([CH2])=O + hydrogen atom ([H]), 409.5
N-H: C#CCC=C[N]C(C)=O + hydrogen atom ([H]), 395.9
C-C: C#C[CH2] + [CH]=CNC(C)=O, 379.7
C-C: C#CCC=CN[C]=O + methyl radical ([CH3]), 374.0
C-N: C#CCC=C[NH] + acetyl radical (C[C]=O), 342.3
C-H: C#C[CH]C=CNC(C)=O + hydrogen atom ([H]), 323.5

NC(=O)C1CCN(C(F)(F)F)C1:

C-F: NC(=O)C1CCN([C](F)F)C1 + fluorine atom ([F]), 524.6
N-H: [NH]C(=O)C1CCN(C(F)(F)F)C1 + hydrogen atom ([H]), 474.7
C-N: amino radical ([NH2]) + O=[C]C1CCN(C(F)(F)F)C1, 420.6
C-H: NC(=O)C1[CH]CN(C(F)(F)F)C1 + hydrogen atom ([H]), 407.9
C-N: NC(=O)C1CC[N]C1 + F[C](F)F, 396.5
C-H: NC(=O)C1[CH]N(C(F)(F)F)CC1 + hydrogen atom ([H]), 395.3
C-H: NC(=O)C1C[CH]N(C(F)(F)F)C1 + hydrogen atom ([H]), 393.7
C-H: NC(=O)[C]1CCN(C(F)(F)F)C1 + hydrogen atom ([H]), 384.7
C-C: N[C]=O + FC(F)(F)N1C[CH]CC1, 356.2